Bonds broken and formed, calculated (isolated molecules, 298.15 K, bond dissociation enthalpies in kcal/mol, from a machine-learned potential, ±0.5 kcal/mol)

CC(C)CC(O)=CC=O + ClCl -> Cl + CC(CCl)CC(O)=CC=O: ΔH -25.5 kcal/mol
  broken: H-C in CC(C)CC(O)=CC=O 102.0, Cl-Cl in ClCl 57.8
  formed: H-Cl in Cl 103.0, C-Cl in CC(CCl)CC(O)=CC=O 82.3

CC(O)=CB(O)O + OO -> OCC(O)=CB(O)O + O: ΔH -59.6 kcal/mol
  broken: C-H in CC(O)=CB(O)O 90.7, O-O in OO 50.1
  formed: C-O in OCC(O)=CB(O)O 81.8, H-O in O 118.6

CC(O)=CBr + O -> OCC(O)=CBr + [H][H]: ΔH 23.6 kcal/mol
  broken: C-H in CC(O)=CBr 90.0, O-H in O 118.6
  formed: C-O in OCC(O)=CBr 80.9, H-H in [H][H] 104.1